**Heats of reaction, calculated (isolated molecules, 298.15 K, from a machine-learned potential, ±3 kJ/mol)**

reaction: type, ΔH (kJ/mol)
CN=C(C=O)Cc1ccc(OC)cc1 + C -> C=O + CN=C(C)Cc1ccc(OC)cc1: exchange of groups with methane, 42.4
CN=C(C=O)Cc1ccc(OC)cc1 + C -> CCc1ccc(OC)cc1 + CN=CC=O: exchange of groups with methane, 28.9
COP(=O)(OC)OC(C)CCC(C)(C)C + ClCl -> COP(=O)(OC)OC(C)CCC(C)(C)CCl + Cl: chlorination of a saturated carbon, -122.4
COP(=O)(OC)OC(C)CCC(C)(C)C + O -> CC(O)CCC(C)(C)C + COP(=O)(O)OC: hydrolysis of the phosphate, 14.0
C#Cc1ccc(B(O)O)c2[nH]ncc12 + O[N+](=O)[O-] -> C#Cc1c([N+](=O)[O-])cc(B(O)O)c2[nH]ncc12 + O: nitration of the aromatic ring with nitric acid, -110.6
C#Cc1ccc(B(O)O)c2[nH]ncc12 + O[N+](=O)[O-] -> C#Cc1cc([N+](=O)[O-])c(B(O)O)c2[nH]ncc12 + O: nitration of the aromatic ring with nitric acid, -108.7
CN(C)COC(=O)NCC1CC1 + C -> CC1CC1 + CNC(=O)OCN(C)C: exchange of groups with methane, 21.6
CN(C)COC(=O)NCC1CC1 + [H][H] -> CC(C)CNC(=O)OCN(C)C: opening of the three-membered ring with hydrogen, -155.6
COC(=O)c1ccc(C2CC2)nn1 + [H][H] -> CCCc1ccc(C(=O)OC)nn1: opening of the three-membered ring with hydrogen, -143.3
COC(=O)c1ccc(C2CC2)nn1 + ClCl -> COC(=O)c1ccc(C2(Cl)CC2)nn1 + Cl: chlorination of a saturated carbon, -116.1
NC(=O)c1ccc(C(F)(F)F)nn1 + O[N+](=O)[O-] -> NC(=O)c1nnc(C(F)(F)F)cc1[N+](=O)[O-] + O: nitration of the aromatic ring with nitric acid, -69.1
NC(=O)c1ccc(C(F)(F)F)nn1 + O[N+](=O)[O-] -> NC(=O)c1cc([N+](=O)[O-])c(C(F)(F)F)nn1 + O: nitration of the aromatic ring with nitric acid, -71.2
OCc1cc(C2CC2)no1 -> O=Cc1cc(C2CC2)no1 + [H][H]: loss of hydrogen from the alcohol, 72.8
OCc1cc(C2CC2)no1 + ClCl -> OCc1cc(C2CC2Cl)no1 + Cl: chlorination of a saturated carbon, -115.3
Nc1cc(CO)[nH]n1 + ClCl -> Nc1cc(C(O)Cl)[nH]n1 + Cl: chlorination of a saturated carbon, -135.0
Nc1cc(CO)[nH]n1 + C -> CO + Cc1cc(N)n[nH]1: exchange of groups with methane, 19.0